Enthalpies of homolysis, computed (gas phase, 298.15 K, ±0.5 kcal/mol)

CC(C)c1cnc(CO)cn1

| bond | radicals formed | enthalpy of homolysis (kcal/mol) |
| --- | --- | --- |
| C-H | CC(C)c1[c]nc(CO)cn1 + hydrogen atom, [H] | 108.0 |
| O-H | CC(C)c1cnc(C[O])cn1 + hydrogen atom, [H] | 106.5 |
| C-H | CC(C)c1cnc(CO)[c]n1 + hydrogen atom, [H] | 106.5 |
| C-H | [CH2]C(C)c1cnc(CO)cn1 + hydrogen atom, [H] | 102.7 |
| C-C | isopropyl radical, C[CH]C + OCc1cn[c]cn1 | 99.7 |
| C-C | CC(C)c1cn[c]cn1 + [CH2]O | 97.4 |
| C-H | C[C](C)c1cnc(CO)cn1 + hydrogen atom, [H] | 86.3 |
| C-O | [CH2]c1cnc(C(C)C)cn1 + hydroxyl radical, [OH] | 83.4 |
| C-H | CC(C)c1cnc([CH]O)cn1 + hydrogen atom, [H] | 79.1 |
| C-C | methyl radical, [CH3] + C[CH]c1cnc(CO)cn1 | 76.9 |

CC(C)c1cnc(Cl)cn1

| bond | radicals formed | enthalpy of homolysis (kcal/mol) |
| --- | --- | --- |
| C-H | CC(C)c1[c]nc(Cl)cn1 + hydrogen atom, [H] | 108.1 |
| C-H | CC(C)c1cnc(Cl)[c]n1 + hydrogen atom, [H] | 108.1 |
| C-H | [CH2]C(C)c1cnc(Cl)cn1 + hydrogen atom, [H] | 102.5 |
| C-C | isopropyl radical, C[CH]C + Clc1cn[c]cn1 | 100.1 |
| C-Cl | CC(C)c1cn[c]cn1 + chlorine atom, [Cl] | 92.6 |
| C-H | C[C](C)c1cnc(Cl)cn1 + hydrogen atom, [H] | 86.1 |
| C-C | methyl radical, [CH3] + C[CH]c1cnc(Cl)cn1 | 76.6 |

CC(C)c1cnc(F)cn1

| bond | radicals formed | enthalpy of homolysis (kcal/mol) |
| --- | --- | --- |
| C-F | CC(C)c1cn[c]cn1 + fluorine atom, [F] | 125.1 |
| C-H | CC(C)c1[c]nc(F)cn1 + hydrogen atom, [H] | 108.6 |
| C-H | CC(C)c1cnc(F)[c]n1 + hydrogen atom, [H] | 107.7 |
| C-H | [CH2]C(C)c1cnc(F)cn1 + hydrogen atom, [H] | 102.7 |
| C-C | isopropyl radical, C[CH]C + Fc1cn[c]cn1 | 100.5 |
| C-H | C[C](C)c1cnc(F)cn1 + hydrogen atom, [H] | 86.7 |
| C-C | methyl radical, [CH3] + C[CH]c1cnc(F)cn1 | 77.4 |

CC(C)c1cnc(O)cn1

| bond | radicals formed | enthalpy of homolysis (kcal/mol) |
| --- | --- | --- |
| C-O | CC(C)c1cn[c]cn1 + hydroxyl radical, [OH] | 113.9 |
| C-H | CC(C)c1[c]nc(O)cn1 + hydrogen atom, [H] | 108.4 |
| C-H | CC(C)c1cnc(O)[c]n1 + hydrogen atom, [H] | 107.4 |
| C-H | [CH2]C(C)c1cnc(O)cn1 + hydrogen atom, [H] | 102.5 |
| C-C | isopropyl radical, C[CH]C + Oc1cn[c]cn1 | 100.1 |
| O-H | CC(C)c1cnc([O])cn1 + hydrogen atom, [H] | 94.3 |
| C-H | C[C](C)c1cnc(O)cn1 + hydrogen atom, [H] | 86.6 |
| C-C | methyl radical, [CH3] + C[CH]c1cnc(O)cn1 | 77.0 |

CC(C)c1cnc(S)cn1

| bond | radicals formed | enthalpy of homolysis (kcal/mol) |
| --- | --- | --- |
| C-H | CC(C)c1[c]nc(S)cn1 + hydrogen atom, [H] | 107.7 |
| C-H | CC(C)c1cnc(S)[c]n1 + hydrogen atom, [H] | 106.7 |
| C-H | [CH2]C(C)c1cnc(S)cn1 + hydrogen atom, [H] | 102.5 |
| C-C | isopropyl radical, C[CH]C + Sc1cn[c]cn1 | 99.7 |
| C-H | C[C](C)c1cnc(S)cn1 + hydrogen atom, [H] | 85.6 |
| S-H | CC(C)c1cnc([S])cn1 + hydrogen atom, [H] | 84.8 |
| C-S | CC(C)c1cn[c]cn1 + sulfanyl radical, [SH] | 84.7 |
| C-C | methyl radical, [CH3] + C[CH]c1cnc(S)cn1 | 76.0 |

CCc1cnc(-c2ccccc2)cn1

| bond | radicals formed | enthalpy of homolysis (kcal/mol) |
| --- | --- | --- |
| C-C | CCc1cn[c]cn1 + phenyl radical, [c]1ccccc1 | 114.6 |
| C-H | CCc1cnc(-c2cc[c]cc2)cn1 + hydrogen atom, [H] | 112.9 |
| C-H | CCc1cnc(-c2c[c]ccc2)cn1 + hydrogen atom, [H] | 112.8 |
| C-H | CCc1cnc(-c2[c]cccc2)cn1 + hydrogen atom, [H] | 111.5 |
| C-H | CCc1[c]nc(-c2ccccc2)cn1 + hydrogen atom, [H] | 106.6 |
| C-H | CCc1cnc(-c2ccccc2)[c]n1 + hydrogen atom, [H] | 105.0 |
| C-H | [CH2]Cc1cnc(-c2ccccc2)cn1 + hydrogen atom, [H] | 102.0 |
| C-C | ethyl radical, [CH2]C + [c]1cnc(-c2ccccc2)cn1 | 100.0 |
| C-H | C[CH]c1cnc(-c2ccccc2)cn1 + hydrogen atom, [H] | 86.0 |
| C-C | methyl radical, [CH3] + [CH2]c1cnc(-c2ccccc2)cn1 | 77.7 |

CCc1cnc(Br)cn1

| bond | radicals formed | enthalpy of homolysis (kcal/mol) |
| --- | --- | --- |
| C-H | CCc1cnc(Br)[c]n1 + hydrogen atom, [H] | 108.3 |
| C-H | CCc1[c]nc(Br)cn1 + hydrogen atom, [H] | 108.0 |
| C-H | [CH2]Cc1cnc(Br)cn1 + hydrogen atom, [H] | 102.1 |
| C-C | ethyl radical, [CH2]C + Brc1cn[c]cn1 | 100.9 |
| C-H | C[CH]c1cnc(Br)cn1 + hydrogen atom, [H] | 87.0 |
| C-C | methyl radical, [CH3] + [CH2]c1cnc(Br)cn1 | 78.8 |
| C-Br | CCc1cn[c]cn1 + bromine atom, [Br] | 77.4 |

CCc1cnc(C(=O)O)cn1

| bond | radicals formed | enthalpy of homolysis (kcal/mol) |
| --- | --- | --- |
| O-H | CCc1cnc(C([O])=O)cn1 + hydrogen atom, [H] | 112.4 |
| C-O | CCc1cnc([C]=O)cn1 + hydroxyl radical, [OH] | 111.8 |
| C-H | CCc1cnc(C(=O)O)[c]n1 + hydrogen atom, [H] | 109.6 |
| C-H | CCc1[c]nc(C(=O)O)cn1 + hydrogen atom, [H] | 108.7 |
| C-H | [CH2]Cc1cnc(C(=O)O)cn1 + hydrogen atom, [H] | 102.2 |
| C-C | CCc1cn[c]cn1 + O=[C]O | 101.5 |
| C-C | ethyl radical, [CH2]C + O=C(O)c1cn[c]cn1 | 101.1 |
| C-H | C[CH]c1cnc(C(=O)O)cn1 + hydrogen atom, [H] | 86.3 |
| C-C | methyl radical, [CH3] + [CH2]c1cnc(C(=O)O)cn1 | 78.6 |